Calculated positions (Å), relaxed molecules. Atoms in the order of the SMILES, hydrogens last

# COCCC(=S)OCC1CCC1

Bonds of each atom but hydrogen, with their lengths:
C1: O2 1.408, H13 1.094, H14 1.095, H15 1.086
O2: C1 1.408, C3 1.409
C3: O2 1.409, C4 1.515, H16 1.096, H17 1.095
C4: C3 1.515, C5 1.507, H18 1.088, H19 1.089
C5: C4 1.507, S6 1.634, O7 1.325
S6: C5 1.634
O7: C5 1.325, C8 1.437
C8: O7 1.437, C9 1.500, H20 1.091, H21 1.092
C9: C8 1.500, C10 1.545, C12 1.546, H22 1.091
C10: C9 1.545, C11 1.543, H23 1.088, H24 1.091
C11: C10 1.543, C12 1.546, H25 1.087, H26 1.088
C12: C9 1.546, C11 1.546, H27 1.090, H28 1.087

28
COCCC(=S)OCC1CCC1
C 0.892 -1.384 -4.135
O 1.018 -0.684 -2.920
C 2.326 -0.779 -2.404
C 2.345 -0.090 -1.055
C 1.420 -0.775 -0.083
S 1.622 -2.314 0.429
O 0.440 0.038 0.283
C -0.561 -0.462 1.185
C -1.519 0.661 1.450
C -1.041 1.864 2.293
C -2.426 1.877 2.974
C -2.615 0.414 2.512
H 1.107 -2.448 -4.000
H 1.570 -0.982 -4.895
H -0.133 -1.265 -4.474
H 3.038 -0.295 -3.082
H 2.615 -1.829 -2.286
H 2.041 0.949 -1.165
H 3.358 -0.130 -0.656
H -1.044 -1.325 0.725
H -0.070 -0.798 2.101
H -1.962 1.003 0.514
H -0.715 2.758 1.766
H -0.260 1.555 2.989
H -2.467 2.081 4.041
H -3.113 2.544 2.457
H -2.266 -0.286 3.271
H -3.598 0.104 2.166

# O=NCCc1ccc([N+](=O)[O-])cc1

Bonds of each atom but hydrogen, with their lengths:
O1: N2 1.206
N2: O1 1.206, C3 1.487
C3: N2 1.487, C4 1.519, H14 1.093, H15 1.093
C4: C3 1.519, C5 1.502, H16 1.089, H17 1.089
C5: C4 1.502, C6 1.396, C13 1.396
C6: C5 1.396, C7 1.388, H18 1.082
C7: C6 1.388, C8 1.385, H19 1.079
C8: C7 1.385, N9 1.468, C12 1.386
N9: C8 1.468, O10 1.222, O11 1.222
O10: N9 1.222
O11: N9 1.222
C12: C8 1.386, C13 1.387, H20 1.078
C13: C5 1.396, C12 1.387, H21 1.081

21
O=NCCc1ccc([N+](=O)[O-])cc1
O 1.743 -2.023 3.696
N 1.878 -0.828 3.606
C 1.284 -0.243 2.375
C 0.605 -1.229 1.440
C 0.052 -0.513 0.241
C 0.844 -0.307 -0.890
C 0.355 0.385 -1.989
C -0.941 0.872 -1.939
N -1.471 1.600 -3.098
O -0.729 1.755 -4.056
O -2.621 2.008 -3.033
C -1.757 0.688 -0.834
C -1.249 -0.006 0.254
H 2.109 0.287 1.892
H 0.598 0.527 2.736
H -0.191 -1.745 1.975
H 1.324 -1.987 1.132
H 1.851 -0.702 -0.915
H 0.953 0.548 -2.872
H -2.762 1.079 -0.842
H -1.875 -0.166 1.121

# FC(F)(F)/N=C/C=C\Br

Bonds of each atom but hydrogen, with their lengths:
F1: C2 1.323
C2: F1 1.323, F3 1.338, F4 1.338, N5 1.422
F3: C2 1.338
F4: C2 1.338
N5: C2 1.422, C6 1.280
C6: N5 1.280, C7 1.449, H10 1.090
C7: C6 1.449, C8 1.336, H11 1.082
C8: C7 1.336, Br9 1.877, H12 1.079
Br9: C8 1.877

N5=C6 E: C2 and C7 on opposite sides
C7=C8 Z: C6 and Br9 on the same side

12
FC(F)(F)/N=C/C=C\Br
F 0.916 -3.048 -1.146
C 0.365 -2.205 -0.288
F -0.916 -2.561 -0.134
F 0.968 -2.377 0.894
N 0.496 -0.873 -0.768
C 0.002 0.026 -0.002
C 0.080 1.418 -0.398
C -0.401 2.445 0.308
Br -1.281 2.288 1.958
H -0.482 -0.210 0.946
H 0.569 1.625 -1.341
H -0.320 3.467 -0.027

# COCCN(C)/C=C/c1ccco1

Bonds of each atom but hydrogen, with their lengths:
C1: O2 1.409, H14 1.094, H15 1.086, H16 1.095
O2: C1 1.409, C3 1.409
C3: O2 1.409, C4 1.515, H17 1.098, H18 1.098
C4: C3 1.515, N5 1.447, H19 1.091, H20 1.092
N5: C4 1.447, C6 1.446, C7 1.371
C6: N5 1.446, H21 1.090, H22 1.094, H23 1.086
C7: N5 1.371, C8 1.351, H24 1.083
C8: C7 1.351, C9 1.441, H25 1.080
C9: C8 1.441, C10 1.363, O13 1.367
C10: C9 1.363, C11 1.432, H26 1.076
C11: C10 1.432, C12 1.353, H27 1.075
C12: C11 1.353, O13 1.365, H28 1.074
O13: C9 1.367, C12 1.365

C7=C8 E: N5 and C9 on opposite sides

28
COCCN(C)/C=C/c1ccco1
C 2.979 2.674 -0.545
O 2.320 2.039 0.527
C 0.948 2.360 0.557
C 0.297 1.612 1.703
N 0.244 0.175 1.539
C 1.461 -0.580 1.741
C -0.672 -0.315 0.644
C -0.606 -1.498 -0.005
C -1.657 -1.976 -0.867
C -1.783 -3.111 -1.611
C -3.046 -3.024 -2.281
C -3.594 -1.848 -1.896
O -2.764 -1.192 -1.034
H 2.549 2.375 -1.505
H 4.022 2.373 -0.509
H 2.915 3.763 -0.456
H 0.814 3.441 0.696
H 0.473 2.077 -0.392
H -0.724 1.979 1.818
H 0.838 1.835 2.625
H 1.210 -1.578 2.101
H 2.050 -0.673 0.824
H 2.071 -0.077 2.485
H -1.534 0.323 0.492
H 0.247 -2.151 0.102
H -1.062 -3.907 -1.672
H -3.483 -3.741 -2.953
H -4.517 -1.351 -2.128

# C=C/C=C/C=N\[C@@H]1CO1

Bonds of each atom but hydrogen, with their lengths:
C1: C2 1.339, H10 1.083, H11 1.080
C2: C1 1.339, C3 1.449, H12 1.084
C3: C2 1.449, C4 1.347, H13 1.086
C4: C3 1.347, C5 1.458, H14 1.079
C5: C4 1.458, N6 1.279, H15 1.090
N6: C5 1.279, C7 1.414
C7: N6 1.414, C8 1.457, O9 1.433, H16 1.084
C8: C7 1.457, O9 1.438, H17 1.083, H18 1.082
O9: C7 1.433, C8 1.438

C3=C4 E: C2 and C5 on opposite sides
C5=N6 Z: C4 and C7 on the same side

18
C=C/C=C/C=N\[C@@H]1CO1
C 0.742 3.888 0.029
C 0.356 2.661 -0.343
C 0.297 1.538 0.570
C -0.094 0.301 0.209
C -0.145 -0.761 1.206
N -0.518 -1.979 1.093
C -0.943 -2.524 -0.141
C -0.046 -3.350 -0.938
O -0.444 -2.047 -1.397
H 1.037 4.094 1.050
H 0.771 4.707 -0.674
H 0.065 2.473 -1.370
H 0.588 1.723 1.600
H -0.380 0.088 -0.809
H 0.160 -0.460 2.208
H -2.002 -2.757 -0.147
H -0.437 -4.178 -1.516
H 0.989 -3.420 -0.630

# C=C(C)/C=C(/O)CCC(=O)O

Bonds of each atom but hydrogen, with their lengths:
C1: C2 1.345, H12 1.080, H13 1.081
C2: C1 1.345, C3 1.503, C4 1.459
C3: C2 1.503, H14 1.090, H15 1.088, H16 1.091
C4: C2 1.459, C5 1.346, H17 1.084
C5: C4 1.346, O6 1.367, C7 1.501
O6: C5 1.367, H18 0.966
C7: C5 1.501, C8 1.530, H19 1.082, H20 1.092
C8: C7 1.530, C9 1.501, H21 1.091, H22 1.092
C9: C8 1.501, O10 1.209, O11 1.341
O10: C9 1.209
O11: C9 1.341, H23 0.965

C4=C5 E: C2 and O6 on opposite sides

23
C=C(C)/C=C(/O)CCC(=O)O
C -2.927 0.150 -2.003
C -1.886 -0.237 -1.244
C -1.092 -1.444 -1.659
C -1.569 0.548 -0.056
C -0.598 0.423 0.868
O -0.590 1.349 1.873
C 0.489 -0.609 0.952
C 1.845 -0.130 0.431
C 2.561 0.803 1.363
O 2.146 1.207 2.424
O 3.768 1.150 0.894
H -3.194 -0.385 -2.902
H -3.525 1.010 -1.735
H -0.033 -1.212 -1.776
H -1.462 -1.818 -2.611
H -1.179 -2.249 -0.928
H -2.223 1.397 0.110
H 0.256 1.300 2.337
H 0.205 -1.492 0.394
H 0.595 -0.913 1.995
H 2.514 -0.975 0.260
H 1.740 0.376 -0.531
H 4.159 1.748 1.543

# N#CC[C@@H](Br)CCC1CC1

Bonds of each atom but hydrogen, with their lengths:
N1: C2 1.157
C2: N1 1.157, C3 1.464
C3: C2 1.464, C4 1.527, H11 1.090, H12 1.089
C4: C3 1.527, Br5 1.957, C6 1.516, H13 1.087
Br5: C4 1.957
C6: C4 1.516, C7 1.525, H14 1.092, H15 1.095
C7: C6 1.525, C8 1.506, H16 1.093, H17 1.092
C8: C7 1.506, C9 1.506, C10 1.499, H18 1.084
C9: C8 1.506, C10 1.504, H19 1.079, H20 1.082
C10: C8 1.499, C9 1.504, H21 1.081, H22 1.079

C4 [C@@H]: H13, Br5, C6 clockwise seen from C3

22
N#CC[C@@H](Br)CCC1CC1
N -0.544 3.270 -2.217
C 0.338 2.854 -1.594
C 1.435 2.293 -0.804
C 1.046 0.932 -0.232
Br 2.642 0.205 0.636
C -0.106 1.008 0.751
C -0.607 -0.342 1.254
C -1.135 -1.228 0.157
C -0.212 -2.188 -0.546
C -1.262 -2.702 0.400
H 1.679 2.981 0.006
H 2.314 2.201 -1.440
H 0.831 0.232 -1.035
H 0.191 1.639 1.591
H -0.926 1.520 0.237
H 0.199 -0.862 1.779
H -1.395 -0.160 1.988
H -1.909 -0.783 -0.457
H -0.357 -2.359 -1.601
H 0.817 -2.220 -0.213
H -0.930 -3.073 1.359
H -2.111 -3.219 -0.019

# C=CCCC[C@@H](Br)Oc1ccccc1

Bonds of each atom but hydrogen, with their lengths:
C1: C2 1.331, H15 1.083, H16 1.080
C2: C1 1.331, C3 1.498, H17 1.085
C3: C2 1.498, C4 1.530, H18 1.093, H19 1.092
C4: C3 1.530, C5 1.529, H20 1.089, H21 1.093
C5: C4 1.529, C6 1.508, H22 1.089, H23 1.090
C6: C5 1.508, Br7 1.984, O8 1.381, H24 1.087
Br7: C6 1.984
O8: C6 1.381, C9 1.374
C9: O8 1.374, C10 1.389, C14 1.394
C10: C9 1.389, C11 1.395, H25 1.079
C11: C10 1.395, C12 1.387, H26 1.080
C12: C11 1.387, C13 1.394, H27 1.080
C13: C12 1.394, C14 1.386, H28 1.080
C14: C9 1.394, C13 1.386, H29 1.080

C6 [C@@H]: H24, Br7, O8 clockwise seen from C5

29
C=CCCC[C@@H](Br)Oc1ccccc1
C -1.132 1.250 2.957
C -1.646 1.959 1.954
C -0.980 2.156 0.627
C -1.858 1.730 -0.552
C -2.360 0.288 -0.474
C -1.239 -0.694 -0.246
Br -1.993 -2.529 -0.211
O -0.309 -0.560 -1.258
C 0.967 -1.030 -1.058
C 1.363 -1.791 0.035
C 2.696 -2.193 0.129
C 3.616 -1.850 -0.851
C 3.200 -1.095 -1.946
C 1.880 -0.685 -2.053
H -0.167 0.768 2.864
H -1.652 1.139 3.897
H -2.614 2.433 2.082
H -0.032 1.613 0.612
H -0.731 3.212 0.501
H -1.298 1.867 -1.476
H -2.729 2.388 -0.608
H -3.066 0.169 0.347
H -2.878 0.022 -1.395
H -0.785 -0.588 0.736
H 0.659 -2.101 0.791
H 3.004 -2.788 0.976
H 4.644 -2.169 -0.768
H 3.905 -0.823 -2.718
H 1.537 -0.098 -2.892